Bond strengths (computed, isolated molecules, 298.15 K, ±2 kJ/mol)

CSC=NOC(=O)CB(O)O:

bond	radicals formed	bond dissociation enthalpy (kJ/mol)
N-O	CSC=[N] + [O]C(=O)CB(O)O	200
C-S	methyl radical, [CH3] + O=C(CB(O)O)ON=C[S]	300
C-O	CSC=N[O] + O=[C]CB(O)O	307
C-S	C[S] + [CH]=NOC(=O)CB(O)O	341
C-C	CSC=NO[C]=O + [CH2]B(O)O	370
C-H	CSC=NOC(=O)[CH]B(O)O + hydrogen atom, [H]	394
C-H	[CH2]SC=NOC(=O)CB(O)O + hydrogen atom, [H]	396
C-H	CS[C]=NOC(=O)CB(O)O + hydrogen atom, [H]	423
C-B	[CH2]C(=O)ON=CSC + O[B]O	426
O-H	CSC=NOC(=O)CB([O])O + hydrogen atom, [H]	489
B-O	CSC=NOC(=O)C[B]O + hydroxyl radical, [OH]	632

NCC(Nc1ccccn1)c1nnsn1:

bond	radicals formed	bond dissociation enthalpy (kJ/mol)
C-C	[CH2]N + [CH](Nc1ccccn1)c1nnsn1	267
C-N	NC[CH]c1nnsn1 + [NH]c1ccccn1	294
C-H	NC[C](Nc1ccccn1)c1nnsn1 + hydrogen atom, [H]	360
C-N	amino radical, [NH2] + [CH2]C(Nc1ccccn1)c1nnsn1	373
C-H	N[CH]C(Nc1ccccn1)c1nnsn1 + hydrogen atom, [H]	391
N-H	NCC([N]c1ccccn1)c1nnsn1 + hydrogen atom, [H]	397
N-H	[NH]CC(Nc1ccccn1)c1nnsn1 + hydrogen atom, [H]	421
C-C	NC[CH]Nc1ccccn1 + [c]1nnsn1	425
C-N	[NH]C(CN)c1nnsn1 + [c]1ccccn1	439
C-H	NCC(Nc1ccc[c]n1)c1nnsn1 + hydrogen atom, [H]	451
C-H	NCC(Nc1c[c]ccn1)c1nnsn1 + hydrogen atom, [H]	469
C-H	NCC(Nc1[c]cccn1)c1nnsn1 + hydrogen atom, [H]	474
C-H	NCC(Nc1cc[c]cn1)c1nnsn1 + hydrogen atom, [H]	479

N#Cc1ccc2cc(CN)oc2c1:

bond	radicals formed	bond dissociation enthalpy (kJ/mol)
C-N	[CH2]c1cc2ccc(C#N)cc2o1 + amino radical, [NH2]	293
C-H	N#Cc1ccc2cc([CH]N)oc2c1 + hydrogen atom, [H]	330
N-H	N#Cc1ccc2cc(C[NH])oc2c1 + hydrogen atom, [H]	422
C-C	N#Cc1ccc2c[c]oc2c1 + [CH2]N	442
C-H	N#Cc1c[c]c2cc(CN)oc2c1 + hydrogen atom, [H]	477
C-H	N#Cc1[c]cc2cc(CN)oc2c1 + hydrogen atom, [H]	481
C-H	N#Cc1[c]c2oc(CN)cc2cc1 + hydrogen atom, [H]	489
C-H	N#Cc1ccc2[c]c(CN)oc2c1 + hydrogen atom, [H]	504
C-C	[C]#N + NCc1cc2cc[c]cc2o1	562

CSC1CC=CC(=O)C1:

bond	radicals formed	bond dissociation enthalpy (kJ/mol)
C-S	C[S] + O=C1C=CC[CH]C1	300
C-S	methyl radical, [CH3] + O=C1C=CCC([S])C1	311
C-H	CSC1[CH]C=CC(=O)C1 + hydrogen atom, [H]	350
C-H	CS[C]1CC=CC(=O)C1 + hydrogen atom, [H]	386
C-H	CSC1[CH]C(=O)C=CC1 + hydrogen atom, [H]	387
C-H	[CH2]SC1CC=CC(=O)C1 + hydrogen atom, [H]	393
C-H	CSC1C[C]=CC(=O)C1 + hydrogen atom, [H]	454
C-H	CSC1CC=[C]C(=O)C1 + hydrogen atom, [H]	474